## Calculated bond lengths and angles (gas phase, atoms numbered as in the SMILES, hydrogens last)

### Cc1c(B(O)O)cc(S(N)(=O)=O)cc1C(C)C

{"bond": "C1-C2", "length_angstrom": 1.507}
{"bond": "C2:C3", "length_angstrom": 1.409}
{"bond": "C3-B4", "length_angstrom": 1.573}
{"bond": "B4-O5", "length_angstrom": 1.367}
{"bond": "B4-O6", "length_angstrom": 1.361}
{"bond": "C3:C7", "length_angstrom": 1.399}
{"bond": "C7:C8", "length_angstrom": 1.384}
{"bond": "C8-S9", "length_angstrom": 1.758}
{"bond": "S9-N10", "length_angstrom": 1.646}
{"bond": "S9=O11", "length_angstrom": 1.428}
{"bond": "S9=O12", "length_angstrom": 1.429}
{"bond": "C8:C13", "length_angstrom": 1.387}
{"bond": "C13:C14", "length_angstrom": 1.392}
{"bond": "C14-C15", "length_angstrom": 1.516}
{"bond": "C15-C16", "length_angstrom": 1.530}
{"bond": "C15-C17", "length_angstrom": 1.526}
{"bond": "C14:C2", "length_angstrom": 1.409}

{"angle": "C1-C2-C3", "value_degrees": 120.7}
{"angle": "C1-C2-C14", "value_degrees": 119.2}
{"angle": "C3-C2-C14", "value_degrees": 120.1}
{"angle": "C2-C3-B4", "value_degrees": 125.1}
{"angle": "C2-C3-C7", "value_degrees": 119.0}
{"angle": "B4-C3-C7", "value_degrees": 115.9}
{"angle": "C3-B4-O5", "value_degrees": 121.6}
{"angle": "C3-B4-O6", "value_degrees": 121.2}
{"angle": "O5-B4-O6", "value_degrees": 117.2}
{"angle": "C3-C7-C8", "value_degrees": 120.4}
{"angle": "C7-C8-S9", "value_degrees": 119.7}
{"angle": "C7-C8-C13", "value_degrees": 120.7}
{"angle": "S9-C8-C13", "value_degrees": 119.6}
{"angle": "C8-S9-N10", "value_degrees": 104.0}

### Cc1c(B(O)O)oc(O)c1CNc1cccnn1

{"bond": "C1-C2", "length_angstrom": 1.492}
{"bond": "C2:C3", "length_angstrom": 1.365}
{"bond": "C3-B4", "length_angstrom": 1.539}
{"bond": "B4-O5", "length_angstrom": 1.365}
{"bond": "B4-O6", "length_angstrom": 1.365}
{"bond": "C3:O7", "length_angstrom": 1.399}
{"bond": "O7:C8", "length_angstrom": 1.336}
{"bond": "C8-O9", "length_angstrom": 1.321}
{"bond": "C8:C10", "length_angstrom": 1.367}
{"bond": "C10-C11", "length_angstrom": 1.491}
{"bond": "C11-N12", "length_angstrom": 1.461}
{"bond": "N12-C13", "length_angstrom": 1.360}
{"bond": "C13:C14", "length_angstrom": 1.415}
{"bond": "C14:C15", "length_angstrom": 1.362}
{"bond": "C15:C16", "length_angstrom": 1.407}
{"bond": "C16:N17", "length_angstrom": 1.315}
{"bond": "N17:N18", "length_angstrom": 1.342}
{"bond": "C10:C2", "length_angstrom": 1.433}
{"bond": "N18:C13", "length_angstrom": 1.334}

{"angle": "C1-C2-C3", "value_degrees": 126.8}
{"angle": "C1-C2-C10", "value_degrees": 125.9}
{"angle": "C3-C2-C10", "value_degrees": 107.3}
{"angle": "C2-C3-B4", "value_degrees": 136.1}
{"angle": "C2-C3-O7", "value_degrees": 108.6}
{"angle": "B4-C3-O7", "value_degrees": 115.3}
{"angle": "C3-B4-O5", "value_degrees": 119.9}
{"angle": "C3-B4-O6", "value_degrees": 121.3}
{"angle": "O5-B4-O6", "value_degrees": 118.8}
{"angle": "C3-O7-C8", "value_degrees": 107.1}
{"angle": "O7-C8-O9", "value_degrees": 116.0}
{"angle": "O7-C8-C10", "value_degrees": 111.7}
{"angle": "O9-C8-C10", "value_degrees": 132.3}
{"angle": "C8-C10-C11", "value_degrees": 126.0}